Electron affinities of radicals, computed (gas phase, 298.15 K, ±2 kJ/mol):

radical	anion	electron affinity (kJ/mol)
C=C(C)C=N[CH]C(C)=O	C=C(C)C=N[CH-]C(C)=O	192
[CH2]C(=O)CN=CC(=C)C	C=C(C)C=NCC([CH2-])=O	196
[CH2]C(=O)OCN=CC(=C)C	C=C(C)C=NCOC([CH2-])=O	202
[CH2]S(=O)C=NCC(=C)C	C=C(C)CN=CS([CH2-])=O	211
C=CC=N[CH]C#N	C=CC=N[CH-]C#N	196
C=CC=N[CH]C(C)=O	C=CC=N[CH-]C(C)=O	193
[CH2]C(=O)CN=CC=C	C=CC=NCC([CH2-])=O	196